Calculated bond strengths (isolated molecules, 298.15 K, some bonds left out, ±2 kJ/mol)

**N#Cc1cc(C(=O)O)nc(C#N)n1**

| bond | radicals formed | bond dissociation enthalpy (kJ/mol) |
| --- | --- | --- |
| C-C | N#Cc1c[c]nc(C#N)n1 + O=[C]O | 414 |
| O-H | N#Cc1cc(C([O])=O)nc(C#N)n1 + hydrogen atom, [H] | 476 |
| C-H | N#Cc1[c]c(C(=O)O)nc(C#N)n1 + hydrogen atom, [H] | 499 |
| C-C | [C]#N + N#Cc1n[c]cc(C(=O)O)n1 | 510 |
| C-C | N#Cc1cc(C(=O)O)n[c]n1 + [C]#N | 515 |

**N#Cc1cc(C(F)(F)F)nc(S)n1**

| bond | radicals formed | bond dissociation enthalpy (kJ/mol) |
| --- | --- | --- |
| C-S | N#Cc1cc(C(F)(F)F)n[c]n1 + sulfanyl radical, [SH] | 371 |
| S-H | N#Cc1cc(C(F)(F)F)nc([S])n1 + hydrogen atom, [H] | 378 |
| C-C | N#Cc1c[c]nc(S)n1 + F[C](F)F | 425 |
| C-F | N#Cc1cc([C](F)F)nc(S)n1 + fluorine atom, [F] | 487 |
| C-H | N#Cc1[c]c(C(F)(F)F)nc(S)n1 + hydrogen atom, [H] | 494 |
| C-C | [C]#N + FC(F)(F)c1c[c]nc(S)n1 | 512 |